Calculated conformers (gas phase, atoms numbered as in the SMILES, hydrogens last, machine-learned potential, ±0.1 kcal/mol)

CC(=O)NCC(=C=O)c1cccs1:

{"conformer": "1", "shape": "C1-C2-N4-C5 -173°; C2-N4-C5-C6 113°; N4-C5-C6-C7 113°; C5-C6-C9-C10 -12°", "energy_above_the_lowest_kcal_per_mol": 0.00}
{"conformer": "2", "shape": "C1-C2-N4-C5 -176°; C2-N4-C5-C6 115°; N4-C5-C6-C7 112°; C5-C6-C9-C10 -9°", "energy_above_the_lowest_kcal_per_mol": 0.03}
{"conformer": "3", "shape": "C1-C2-N4-C5 174°; C2-N4-C5-C6 -75°; N4-C5-C6-C7 98°; C5-C6-C9-C10 -7°", "energy_above_the_lowest_kcal_per_mol": 0.70}

C#CCC[C@@H](N)CC(C)=O:

{"conformer": "1", "shape": "C2-C3-C4-C5 175°; C3-C4-C5-N6 65°; C4-C5-N6-H17 -58°; C4-C5-C7-C8 176°; C5-C7-C8-C9 175°; hydrogen bond N6-H···O10 2.28 Å", "energy_above_the_lowest_kcal_per_mol": 0.00}
{"conformer": "2", "shape": "C2-C3-C4-C5 68°; C3-C4-C5-N6 64°; C4-C5-N6-H17 -174°; C4-C5-C7-C8 174°; C5-C7-C8-C9 -178°", "energy_above_the_lowest_kcal_per_mol": 0.05}
{"conformer": "3", "shape": "C2-C3-C4-C5 -175°; C3-C4-C5-N6 175°; C4-C5-N6-H17 -51°; C4-C5-C7-C8 178°; C5-C7-C8-C9 172°", "energy_above_the_lowest_kcal_per_mol": 0.29}
{"conformer": "4", "shape": "C2-C3-C4-C5 83°; C3-C4-C5-N6 175°; C4-C5-N6-H17 -169°; C4-C5-C7-C8 178°; C5-C7-C8-C9 174°; hydrogen bond N6-H···O10 2.28 Å", "energy_above_the_lowest_kcal_per_mol": 0.65}
{"conformer": "5", "shape": "C2-C3-C4-C5 58°; C3-C4-C5-N6 58°; C4-C5-N6-H17 60°; C4-C5-C7-C8 -179°; C5-C7-C8-C9 -50°", "energy_above_the_lowest_kcal_per_mol": 0.91}

Nc1ccc(C(=O)CC2CC2)cc1:

{"conformer": "1", "shape": "H14-N1-C2-C3 -24°; C4-C5-C6-O7 2°; C5-C6-C8-C9 176°; C6-C8-C9-C10 -157°", "energy_above_the_lowest_kcal_per_mol": 0.00}
{"conformer": "2", "shape": "H14-N1-C2-C3 -159°; C4-C5-C6-O7 -177°; C5-C6-C8-C9 76°; C6-C8-C9-C10 77°", "energy_above_the_lowest_kcal_per_mol": 0.03}
{"conformer": "3", "shape": "H14-N1-C2-C3 24°; C4-C5-C6-O7 2°; C5-C6-C8-C9 98°; C6-C8-C9-C10 -157°", "energy_above_the_lowest_kcal_per_mol": 0.70}

COC/C(O)=C/C(=O)CP(C)C:

{"conformer": "1", "shape": "C1-O2-C3-C4 -81°; O2-C3-C4-O5 168°; C3-C4-O5-H18 178°; C4-C6-C7-O8 0°; C6-C7-C9-P10 95°; hydrogen bond O5-H···O8 1.64 Å", "energy_above_the_lowest_kcal_per_mol": 0.00}
{"conformer": "2", "shape": "C1-O2-C3-C4 82°; O2-C3-C4-O5 -170°; C3-C4-O5-H18 -178°; C4-C6-C7-O8 0°; C6-C7-C9-P10 94°; hydrogen bond O5-H···O8 1.64 Å", "energy_above_the_lowest_kcal_per_mol": 0.21}
{"conformer": "3", "shape": "C1-O2-C3-C4 180°; O2-C3-C4-O5 180°; C3-C4-O5-H18 180°; C4-C6-C7-O8 0°; C6-C7-C9-P10 81°; hydrogen bond O5-H···O8 1.64 Å", "energy_above_the_lowest_kcal_per_mol": 0.64}
{"conformer": "4", "shape": "C1-O2-C3-C4 180°; O2-C3-C4-O5 -179°; C3-C4-O5-H18 -180°; C4-C6-C7-O8 0°; C6-C7-C9-P10 74°; hydrogen bond O5-H···O8 1.64 Å", "energy_above_the_lowest_kcal_per_mol": 0.67}
{"conformer": "5", "shape": "C1-O2-C3-C4 81°; O2-C3-C4-O5 -169°; C3-C4-O5-H18 -178°; C4-C6-C7-O8 -1°; C6-C7-C9-P10 73°; hydrogen bond O5-H···O8 1.65 Å", "energy_above_the_lowest_kcal_per_mol": 0.89}

N#Cc1ccc([C@@H]2CC[C@@H](S)C2=O)cc1:

{"conformer": "1", "shape": "C5-C6-C7-C8 -177°; C9-C10-S11-H24 161°", "energy_above_the_lowest_kcal_per_mol": 0.00}
{"conformer": "2", "shape": "C5-C6-C7-C8 -173°; C9-C10-S11-H24 166°", "energy_above_the_lowest_kcal_per_mol": 0.08}
{"conformer": "3", "shape": "C5-C6-C7-C8 110°; C9-C10-S11-H24 164°", "energy_above_the_lowest_kcal_per_mol": 0.93}
{"conformer": "4", "shape": "C5-C6-C7-C8 -2°; C9-C10-S11-H24 -55°", "energy_above_the_lowest_kcal_per_mol": 1.60}